**Calculated conformers (gas phase, atoms numbered as in the SMILES, hydrogens last, ±0.1 kcal/mol)**

**CO/C=N\OC(=O)CCC#N**

conformer  shape                                                                                         energy above the lowest (kcal/mol)
1          C1-O2-C3-N4 168°; C3-N4-O5-C6 -74°; N4-O5-C6-O7 -2°; O5-C6-C8-C9 -145°; C6-C8-C9-C10 62°      0.00
2          C1-O2-C3-N4 -180°; C3-N4-O5-C6 -180°; N4-O5-C6-O7 0°; O5-C6-C8-C9 180°; C6-C8-C9-C10 180°     0.54
3          C1-O2-C3-N4 -180°; C3-N4-O5-C6 -180°; N4-O5-C6-O7 -180°; O5-C6-C8-C9 180°; C6-C8-C9-C10 180°  0.60
4          C1-O2-C3-N4 -175°; C3-N4-O5-C6 162°; N4-O5-C6-O7 -7°; O5-C6-C8-C9 155°; C6-C8-C9-C10 -71°     1.41
5          C1-O2-C3-N4 -179°; C3-N4-O5-C6 178°; N4-O5-C6-O7 177°; O5-C6-C8-C9 -175°; C6-C8-C9-C10 73°    1.70

**NC(=O)OB(O)OCc1nnco1**

conformer  shape                                                                                                                     energy above the lowest (kcal/mol)
1          H14-N1-C2-O3 8°; N1-C2-O4-B5 164°; C2-O4-B5-O6 11°; O4-B5-O6-H16 1°; O4-B5-O7-C8 -1°; hydrogen bond O6-H···O3 1.94 Å      0.00
2          H14-N1-C2-O3 -1°; N1-C2-O4-B5 -180°; C2-O4-B5-O6 0°; O4-B5-O6-H16 -1°; O4-B5-O7-C8 178°; hydrogen bond O6-H···O3 1.83 Å   0.32
3          H14-N1-C2-O3 -180°; N1-C2-O4-B5 179°; C2-O4-B5-O6 1°; O4-B5-O6-H16 0°; O4-B5-O7-C8 -180°; hydrogen bond O6-H···O3 1.85 Å  0.86
4          H14-N1-C2-O3 176°; N1-C2-O4-B5 152°; C2-O4-B5-O6 148°; O4-B5-O6-H16 -8°; O4-B5-O7-C8 174°                                 7.16

**C=C(C)[C@@H]1C=C1CCO**

conformer  shape                                                                     energy above the lowest (kcal/mol)
1          C1-C2-C4-C5 5°; C5-C6-C7-C8 -128°; C6-C7-C8-O9 63°; C7-C8-O9-H21 -71°     0.00
2          C1-C2-C4-C5 12°; C5-C6-C7-C8 11°; C6-C7-C8-O9 64°; C7-C8-O9-H21 -55°      2.16
3          C1-C2-C4-C5 20°; C5-C6-C7-C8 118°; C6-C7-C8-O9 -65°; C7-C8-O9-H21 55°     2.17
4          C1-C2-C4-C5 11°; C5-C6-C7-C8 136°; C6-C7-C8-O9 64°; C7-C8-O9-H21 -56°     2.33
5          C1-C2-C4-C5 10°; C5-C6-C7-C8 -115°; C6-C7-C8-O9 -174°; C7-C8-O9-H21 -68°  3.01

**CC(=O)N[C@@H](CC(F)F)OC(C)=O**

conformer  shape                                                                                         energy above the lowest (kcal/mol)
1          C1-C2-N4-C5 172°; C2-N4-C5-C6 161°; N4-C5-C6-C7 67°; C5-C6-C7-F8 -65°; N4-C5-O10-C11 150°     0.00
2          C1-C2-N4-C5 172°; C2-N4-C5-C6 141°; N4-C5-C6-C7 -179°; C5-C6-C7-F8 178°; N4-C5-O10-C11 -55°   0.64
3          C1-C2-N4-C5 -170°; C2-N4-C5-C6 104°; N4-C5-C6-C7 -64°; C5-C6-C7-F8 74°; N4-C5-O10-C11 154°    2.07
4          C1-C2-N4-C5 -16°; C2-N4-C5-C6 153°; N4-C5-C6-C7 -65°; C5-C6-C7-F8 -58°; N4-C5-O10-C11 -59°    2.46
5          C1-C2-N4-C5 -169°; C2-N4-C5-C6 -50°; N4-C5-C6-C7 -49°; C5-C6-C7-F8 -173°; N4-C5-O10-C11 150°  2.68

**c1cc(C[C@@H]2CO2)cc([C@@H]2CO2)c1**

conformer  shape                                                    energy above the lowest (kcal/mol)
1          C2-C3-C4-C5 118°; C3-C4-C5-C6 149°; C8-C9-C10-C11 -129°  0.00
2          C2-C3-C4-C5 -64°; C3-C4-C5-C6 148°; C8-C9-C10-C11 49°    0.03
3          C2-C3-C4-C5 -84°; C3-C4-C5-C6 -94°; C8-C9-C10-C11 49°    0.16
4          C2-C3-C4-C5 -71°; C3-C4-C5-C6 146°; C8-C9-C10-C11 -132°  0.29
5          C2-C3-C4-C5 93°; C3-C4-C5-C6 -94°; C8-C9-C10-C11 -130°   0.38

**c1cc(C[C@@H]2CO2)cc([C@H]2CO2)c1**

conformer  shape                                                   energy above the lowest (kcal/mol)
1          C2-C3-C4-C5 -59°; C3-C4-C5-C6 149°; C8-C9-C10-C11 -48°  0.00
2          C2-C3-C4-C5 82°; C3-C4-C5-C6 -95°; C8-C9-C10-C11 -49°   0.16
3          C2-C3-C4-C5 76°; C3-C4-C5-C6 -97°; C8-C9-C10-C11 -48°   0.22
4          C2-C3-C4-C5 -97°; C3-C4-C5-C6 -97°; C8-C9-C10-C11 131°  0.28
5          C2-C3-C4-C5 82°; C3-C4-C5-C6 -98°; C8-C9-C10-C11 130°   0.30